Calculated bond dissociation enthalpies (isolated molecules, 298.15 K, some bonds left out, from a machine-learned potential, ±0.5 kcal/mol)

**N#CCCc1cccc(C=O)c1**

bond: radicals formed; bond dissociation enthalpy (kcal/mol)
- C-C: [C]#N + [CH2]Cc1cccc(C=O)c1; 121.4
- C-C: [CH2]C#N + [CH2]c1cccc(C=O)c1; 71.3
- C-C: [CH2]CC#N + O=Cc1c[c]ccc1; 104.2
- C-C: N#CCCc1c[c]ccc1 + formyl radical ([CH]=O); 99.3
- C-H: N#C[CH]Cc1cccc(C=O)c1 + hydrogen atom ([H]); 93.7
- C-H: N#CC[CH]c1cccc(C=O)c1 + hydrogen atom ([H]); 89.9
- C-H: N#CCCc1[c]ccc(C=O)c1 + hydrogen atom ([H]); 113.0
- C-H: N#CCCc1c[c]cc(C=O)c1 + hydrogen atom ([H]); 113.3
- C-H: N#CCCc1cc[c]c(C=O)c1 + hydrogen atom ([H]); 113.7
- C-H: N#CCCc1cccc([C]=O)c1 + hydrogen atom ([H]); 91.2
- C-H: N#CCCc1[c]c(C=O)ccc1 + hydrogen atom ([H]); 113.7

**NC(=O)CSSCF**

- C-N: amino radical ([NH2]) + O=[C]CSSCF; 99.6
- C-C: N[C]=O + [CH2]SSCF; 81.7
- C-S: [CH2]C(N)=O + FCS[S]; 58.7
- S-S: NC(=O)C[S] + FC[S]; 64.5
- C-S: NC(=O)CS[S] + [CH2]F; 60.4
- C-F: [CH2]SSCC(N)=O + fluorine atom ([F]); 105.8
- N-H: [NH]C(=O)CSSCF + hydrogen atom ([H]); 112.9
- C-H: NC(=O)[CH]SSCF + hydrogen atom ([H]); 91.4
- C-H: NC(=O)CSS[CH]F + hydrogen atom ([H]); 96.4

**CC(C)(C)C1CC(C(F)(F)F)OC1=O**

- C-C: methyl radical ([CH3]) + C[C](C)C1CC(C(F)(F)F)OC1=O; 86.9
- C-C: tert-butyl radical (C[C](C)C) + O=C1[CH]CC(C(F)(F)F)O1; 81.9
- C-C: CC(C)(C)C1C[CH]OC1=O + F[C](F)F; 95.7
- C-F: CC(C)(C)C1CC([C](F)F)OC1=O + fluorine atom ([F]); 127.2
- C-H: [CH2]C(C)(C)C1CC(C(F)(F)F)OC1=O + hydrogen atom ([H]); 101.8
- C-H: CC(C)(C)[C]1CC(C(F)(F)F)OC1=O + hydrogen atom ([H]); 91.5
- C-H: CC(C)(C)C1[CH]C(C(F)(F)F)OC1=O + hydrogen atom ([H]); 99.0
- C-H: CC(C)(C)C1C[C](C(F)(F)F)OC1=O + hydrogen atom ([H]); 98.0

**COC(=O)CB(C)C**

- C-O: methyl radical ([CH3]) + CB(C)CC([O])=O; 86.7
- C-O: methoxy radical (C[O]) + CB(C)C[C]=O; 100.2
- C-C: CO[C]=O + [CH2]B(C)C; 89.4
- C-B: [CH2]C(=O)OC + C[B]C; 100.7
- C-B: C[B]CC(=O)OC + methyl radical ([CH3]); 104.5
- C-H: [CH2]OC(=O)CB(C)C + hydrogen atom ([H]); 99.2
- C-H: COC(=O)[CH]B(C)C + hydrogen atom ([H]); 94.6
- C-H: [CH2]B(C)CC(=O)OC + hydrogen atom ([H]); 96.3

**N#Cc1ccnc(O)c1**

- C-C: [C]#N + Oc1c[c]ccn1; 131.1
- C-O: N#Cc1c[c]ncc1 + hydroxyl radical ([OH]); 115.6
- C-H: N#Cc1[c]cnc(O)c1 + hydrogen atom ([H]); 116.6
- C-H: N#Cc1c[c]nc(O)c1 + hydrogen atom ([H]); 109.3
- O-H: N#Cc1ccnc([O])c1 + hydrogen atom ([H]); 99.3
- C-H: N#Cc1[c]c(O)ncc1 + hydrogen atom ([H]); 116.7

**CC(C)(C)C1CCCC1Cc1ccccc1**

- C-C: methyl radical ([CH3]) + C[C](C)C1CCCC1Cc1ccccc1; 85.9
- C-C: tert-butyl radical (C[C](C)C) + [CH]1CCCC1Cc1ccccc1; 82.9
- C-C: CC(C)(C)C1[CH]CCC1 + benzyl radical ([CH2]c1ccccc1); 74.3
- C-C: [CH2]C1CCCC1C(C)(C)C + phenyl radical ([c]1ccccc1); 103.5
- C-H: [CH2]C(C)(C)C1CCCC1Cc1ccccc1 + hydrogen atom ([H]); 101.6
- C-H: CC(C)(C)[C]1CCCC1Cc1ccccc1 + hydrogen atom ([H]); 95.2
- C-H: CC(C)(C)C1[CH]CCC1Cc1ccccc1 + hydrogen atom ([H]); 96.1
- C-H: CC(C)(C)C1C[CH]CC1Cc1ccccc1 + hydrogen atom ([H]); 97.8
- C-H: CC(C)(C)C1CC[CH]C1Cc1ccccc1 + hydrogen atom ([H]); 97.8
- C-H: CC(C)(C)C1CCC[C]1Cc1ccccc1 + hydrogen atom ([H]); 95.9
- C-H: CC(C)(C)C1CCCC1[CH]c1ccccc1 + hydrogen atom ([H]); 88.3
- C-H: CC(C)(C)C1CCCC1Cc1[c]cccc1 + hydrogen atom ([H]); 112.3
- C-H: CC(C)(C)C1CCCC1Cc1c[c]ccc1 + hydrogen atom ([H]); 112.4
- C-H: CC(C)(C)C1CCCC1Cc1cc[c]cc1 + hydrogen atom ([H]); 112.8

**Cc1cnc(N(C)C)cn1**

- C-C: methyl radical ([CH3]) + CN(C)c1cn[c]cn1; 101.4
- C-N: Cc1cn[c]cn1 + C[N]C; 95.8
- C-H: [CH2]c1cnc(N(C)C)cn1 + hydrogen atom ([H]); 89.2
- C-H: Cc1[c]nc(N(C)C)cn1 + hydrogen atom ([H]); 106.4
- C-H: [CH2]N(C)c1cnc(C)cn1 + hydrogen atom ([H]); 90.7
- C-H: Cc1cnc(N(C)C)[c]n1 + hydrogen atom ([H]); 103.5

**COCC[SiH2]C=O**

- C-O: methyl radical ([CH3]) + [O]CC[SiH2]C=O; 84.4
- C-O: methoxy radical (C[O]) + [CH2]C[SiH2]C=O; 85.0
- C-C: [CH2]OC + [CH2][SiH2]C=O; 85.4
- C-Si: [CH2]COC + O=C[SiH2]; 86.8
- C-Si: COCC[SiH2] + formyl radical ([CH]=O); 72.9
- C-H: [CH2]OCC[SiH2]C=O + hydrogen atom ([H]); 97.0
- C-H: CO[CH]C[SiH2]C=O + hydrogen atom ([H]); 94.7
- C-H: COC[CH][SiH2]C=O + hydrogen atom ([H]); 97.5
- Si-H: COCC[SiH]C=O + hydrogen atom ([H]); 89.8
- C-H: COCC[SiH2][C]=O + hydrogen atom ([H]); 79.5